Vibrations, calculated (gas phase, harmonic)

**CSC[P@@](c1c(S)nn(C(F)(F)F)c1CO)[C@@H](C(=O)NN)N(C)C, C11H19F3N5O2PS2**

Frequencies (harmonic, cm-1): 14, 16, 28, 31, 38, 40, 61, 67, 83, 84, 90, 104, 114, 141, 150, 153, 162, 168, 178, 203, 212, 235, 240, 252, 265, 276, 286, 294, 305, 323, 334, 347, 367, 376, 409, 416, 432, 447, 496, 498, 510, 551, 607, 629, 675, 689, 706, 718, 729, 750, 767, 773, 800, 807, 820, 831, 879, 931, 942, 978, 983, 998, 1018, 1049, 1056, 1068, 1072, 1119, 1125, 1130, 1140, 1174, 1184, 1191, 1202, 1222, 1240, 1247, 1296, 1304, 1314, 1332, 1358, 1361, 1366, 1386, 1390, 1412, 1447, 1448, 1472, 1474, 1485, 1490, 1492, 1502, 1506, 1509, 1517, 1519, 1526, 1558, 1708, 1731, 2708, 2982, 3004, 3035, 3041, 3043, 3054, 3083, 3094, 3115, 3125, 3129, 3133, 3144, 3148, 3473, 3488, 3545, 3655
Zero-point energy: 202.9 kcal/mol
Entropy at 298.15 K (vibrations below 60 cm^-1 counted as 60): 765.3 J/(mol K)
Rotational constants (GHz): 0.255, 0.138, 0.117

**NNc1ncnn1/C=N/OB(O)O, C3H7BN6O3**

Frequencies (harmonic, cm-1): 32, 59, 64, 116, 124, 169, 185, 211, 256, 290, 299, 382, 387, 466, 480, 514, 546, 558, 610, 650, 668, 747, 761, 856, 915, 934, 963, 968, 1000, 1002, 1031, 1075, 1137, 1216, 1228, 1276, 1303, 1344, 1366, 1420, 1446, 1493, 1502, 1582, 1630, 1704, 1709, 3200, 3270, 3470, 3549, 3590, 3883, 3888
Zero-point energy: 90.8 kcal/mol
Entropy at 298.15 K (vibrations below 60 cm^-1 counted as 60): 469.3 J/(mol K)
Rotational constants (GHz): 1.626, 0.414, 0.331

**C=CCBC(F)F, C4H7BF2**

Frequencies (harmonic, cm-1): 68, 106, 144, 189, 269, 361, 439, 496, 591, 656, 790, 825, 875, 920, 967, 979, 1042, 1050, 1070, 1104, 1126, 1185, 1257, 1329, 1374, 1395, 1447, 1486, 1644, 2653, 3086, 3114, 3154, 3177, 3194, 3252
Zero-point energy: 66.9 kcal/mol
Entropy at 298.15 K (vibrations below 60 cm^-1 counted as 60): 361.9 J/(mol K)
Rotational constants (GHz): 4.729, 1.746, 1.520

**C#C[C@@]1([P@@](C)[C@@H](C)S)CCOC1, C9H15OPS**

Frequencies (harmonic, cm-1): 53, 63, 78, 106, 132, 154, 181, 184, 205, 217, 228, 242, 250, 277, 334, 339, 394, 438, 482, 533, 629, 633, 649, 661, 715, 741, 760, 862, 889, 892, 903, 913, 936, 988, 1002, 1014, 1038, 1067, 1111, 1114, 1126, 1185, 1205, 1214, 1250, 1297, 1301, 1318, 1323, 1372, 1402, 1408, 1473, 1479, 1486, 1497, 1503, 1520, 1533, 2154, 2686, 3001, 3031, 3032, 3034, 3055, 3060, 3102, 3105, 3114, 3122, 3124, 3140, 3142, 3458
Zero-point energy: 138.2 kcal/mol
Entropy at 298.15 K (vibrations below 60 cm^-1 counted as 60): 503.7 J/(mol K)
Rotational constants (GHz): 1.323, 0.448, 0.427

**C#C[C@@]1([P@](C)[C@@H](C)S)CCOC1, C9H15OPS**

Frequencies (harmonic, cm-1): 32, 56, 76, 111, 123, 143, 166, 181, 205, 214, 228, 247, 258, 297, 332, 343, 372, 442, 488, 531, 620, 637, 643, 676, 708, 751, 757, 868, 881, 892, 902, 917, 933, 988, 1006, 1008, 1038, 1056, 1106, 1117, 1126, 1187, 1212, 1216, 1249, 1298, 1302, 1320, 1323, 1368, 1400, 1410, 1473, 1476, 1488, 1500, 1503, 1518, 1535, 2154, 2684, 3016, 3032, 3034, 3037, 3047, 3055, 3092, 3111, 3123, 3124, 3131, 3135, 3142, 3458
Zero-point energy: 138.1 kcal/mol
Entropy at 298.15 K (vibrations below 60 cm^-1 counted as 60): 505.0 J/(mol K)
Rotational constants (GHz): 1.078, 0.535, 0.469